Conformers (calculated, isolated molecules, atoms numbered as in the SMILES, hydrogens last, ±0.4 kJ/mol):

O=C(O)c1cc(OCc2cccs2)ccc1CNC1CCSCC1:

conformer	shape	ΔE (kJ/mol)
1	O1-C2-O3-H25 1°; O1-C2-C4-C5 -19°; C5-C6-O7-C8 -179°; C6-O7-C8-C9 71°; O7-C8-C9-C10 -142°; N18 on C19 equatorial	0.0
2	O1-C2-O3-H25 -5°; O1-C2-C4-C5 -37°; C5-C6-O7-C8 2°; C6-O7-C8-C9 -74°; O7-C8-C9-C10 -26°; N18 on C19 equatorial	2.0
3	O1-C2-O3-H25 -5°; O1-C2-C4-C5 -36°; C5-C6-O7-C8 0°; C6-O7-C8-C9 72°; O7-C8-C9-C10 31°; N18 on C19 equatorial	2.7
4	O1-C2-O3-H25 0°; O1-C2-C4-C5 147°; C5-C6-O7-C8 1°; C6-O7-C8-C9 -180°; O7-C8-C9-C10 112°; N18 on C19 equatorial	5.1
5	O1-C2-O3-H25 5°; O1-C2-C4-C5 47°; C5-C6-O7-C8 -179°; C6-O7-C8-C9 179°; O7-C8-C9-C10 -12°; N18 on C19 equatorial	5.4

O=C(O)c1cc(S)c[nH]1:

conformer	shape	ΔE (kJ/mol)
1	O1-C2-O3-H10 0°; O1-C2-C4-C5 179°; C5-C6-S7-H12 84°	0.0
2	O1-C2-O3-H10 0°; O1-C2-C4-C5 0°; C5-C6-S7-H12 -82°	5.9
3	O1-C2-O3-H10 0°; O1-C2-C4-C5 -180°; C5-C6-S7-H12 -180°	7.6
4	O1-C2-O3-H10 0°; O1-C2-C4-C5 0°; C5-C6-S7-H12 179°	13.2
5	O1-C2-O3-H10 -179°; O1-C2-C4-C5 -179°; C5-C6-S7-H12 86°	18.1

O=C(O)c1cc(S/C=N/O)ccc1[C@@H](O)/C(=N/O)c1conn1:

conformer	shape	ΔE (kJ/mol)
1	O1-C2-O3-H24 0°; O1-C2-C4-C5 -176°; C5-C6-S7-C8 138°; C6-S7-C8-N9 151°; C8-N9-O10-H27 178°; hydrogen bond O15-H···N23 2.25 Å	0.0
2	O1-C2-O3-H24 0°; O1-C2-C4-C5 -178°; C5-C6-S7-C8 69°; C6-S7-C8-N9 1°; C8-N9-O10-H27 -180°; hydrogen bond O15-H···N23 2.27 Å	0.7
3	O1-C2-O3-H24 -1°; O1-C2-C4-C5 -23°; C5-C6-S7-C8 39°; C6-S7-C8-N9 -150°; C8-N9-O10-H27 -177°; hydrogen bond O15-H···N23 2.22 Å	7.5
4	O1-C2-O3-H24 180°; O1-C2-C4-C5 34°; C5-C6-S7-C8 147°; C6-S7-C8-N9 146°; C8-N9-O10-H27 179°; hydrogen bond O3-H···O15 1.73 Å; hydrogen bond O15-H···N23 2.05 Å	11.4
5	O1-C2-O3-H24 180°; O1-C2-C4-C5 33°; C5-C6-S7-C8 81°; C6-S7-C8-N9 1°; C8-N9-O10-H27 179°; hydrogen bond O3-H···O15 1.73 Å; hydrogen bond O15-H···N23 2.04 Å	11.9

O=C(O)c1cc(S/C=N/O)ccc1[C@@H](O)/C(=N\O)c1conn1:

conformer	shape	ΔE (kJ/mol)
1	O1-C2-O3-H24 0°; O1-C2-C4-C5 -171°; C5-C6-S7-C8 41°; C6-S7-C8-N9 -147°; C8-N9-O10-H27 -178°; hydrogen bond O15-H···O18 2.10 Å	0.0
2	O1-C2-O3-H24 -1°; O1-C2-C4-C5 -145°; C5-C6-S7-C8 142°; C6-S7-C8-N9 147°; C8-N9-O10-H27 179°; hydrogen bond O15-H···O1 1.88 Å	4.0
3	O1-C2-O3-H24 1°; O1-C2-C4-C5 -173°; C5-C6-S7-C8 -36°; C6-S7-C8-N9 147°; C8-N9-O10-H27 178°; hydrogen bond O15-H···O18 2.06 Å	5.2
4	O1-C2-O3-H24 0°; O1-C2-C4-C5 -176°; C5-C6-S7-C8 -38°; C6-S7-C8-N9 148°; C8-N9-O10-H27 179°; hydrogen bond O15-H···N23 2.30 Å	7.4
5	O1-C2-O3-H24 -1°; O1-C2-C4-C5 163°; C5-C6-S7-C8 96°; C6-S7-C8-N9 1°; C8-N9-O10-H27 -180°; hydrogen bond O15-H···O18 2.27 Å	10.3

O=C(O)c1cc(S/C=N\O)ccc1[C@@H](O)/C(=N/O)c1conn1:

conformer	shape	ΔE (kJ/mol)
1	O1-C2-O3-H24 0°; O1-C2-C4-C5 -180°; C5-C6-S7-C8 -122°; C6-S7-C8-N9 -176°; C8-N9-O10-H27 179°; hydrogen bond O15-H···N23 2.25 Å	0.0
2	O1-C2-O3-H24 -180°; O1-C2-C4-C5 34°; C5-C6-S7-C8 130°; C6-S7-C8-N9 173°; C8-N9-O10-H27 -180°; hydrogen bond O3-H···O15 1.73 Å; hydrogen bond O15-H···N23 2.04 Å	12.3
3	O1-C2-O3-H24 -5°; O1-C2-C4-C5 -46°; C5-C6-S7-C8 52°; C6-S7-C8-N9 -176°; C8-N9-O10-H27 180°; hydrogen bond O15-H···N23 2.07 Å	12.9
4	O1-C2-O3-H24 0°; O1-C2-C4-C5 180°; C5-C6-S7-C8 138°; C6-S7-C8-N9 134°; C8-N9-O10-H27 -8°; hydrogen bond O15-H···N23 2.24 Å	19.4
5	O1-C2-O3-H24 1°; O1-C2-C4-C5 -151°; C5-C6-S7-C8 -144°; C6-S7-C8-N9 42°; C8-N9-O10-H27 179°; hydrogen bond O15-H···O1 1.81 Å	20.5

O=C(O)c1cc(S/C=N\O)ccc1[C@@H](O)/C(=N\O)c1conn1:

conformer	shape	ΔE (kJ/mol)
1	O1-C2-O3-H24 -1°; O1-C2-C4-C5 -145°; C5-C6-S7-C8 129°; C6-S7-C8-N9 175°; C8-N9-O10-H27 -180°; hydrogen bond O15-H···O1 1.88 Å	0.0
2	O1-C2-O3-H24 0°; O1-C2-C4-C5 -167°; C5-C6-S7-C8 55°; C6-S7-C8-N9 40°; C8-N9-O10-H27 -175°; hydrogen bond O15-H···O18 2.10 Å	0.8
3	O1-C2-O3-H24 1°; O1-C2-C4-C5 -163°; C5-C6-S7-C8 123°; C6-S7-C8-N9 -39°; C8-N9-O10-H27 174°; hydrogen bond O15-H···O18 2.12 Å	1.0
4	O1-C2-O3-H24 0°; O1-C2-C4-C5 -178°; C5-C6-S7-C8 130°; C6-S7-C8-N9 175°; C8-N9-O10-H27 -179°; hydrogen bond O15-H···N23 2.30 Å	3.1
5	O1-C2-O3-H24 5°; O1-C2-C4-C5 40°; C5-C6-S7-C8 53°; C6-S7-C8-N9 -175°; C8-N9-O10-H27 179°; hydrogen bond O15-H···O18 1.99 Å	9.6